**Geometry, computed (gas phase, Å, at the energy minimum)**

CO[C@@H]1SC[C@@H](OC(F)(F)F)[C@H]2OCN[C@]12NN, C8H14F3N3O3S:

32
CO[C@@H]1SC[C@@H](OC(F)(F)F)[C@H]2OCN[C@]12NN
C 1.331 3.327 0.944
O 1.081 2.165 0.171
C -0.127 1.529 0.499
S -0.144 0.721 2.132
C 0.989 -0.666 1.852
C 0.689 -1.525 0.623
O -0.545 -2.244 0.755
C -0.423 -3.524 1.119
F 0.227 -3.666 2.286
F 0.250 -4.257 0.226
F -1.631 -4.037 1.252
C 0.648 -0.604 -0.568
O 0.477 -1.245 -1.811
C 0.001 -0.221 -2.716
N -0.231 0.996 -1.950
C -0.419 0.492 -0.580
N -1.755 -0.035 -0.403
N -2.786 0.787 -0.937
H 0.533 4.060 0.804
H 1.410 3.077 2.002
H 2.270 3.741 0.591
H -0.942 2.259 0.553
H 2.009 -0.292 1.762
H 0.928 -1.270 2.755
H 1.501 -2.241 0.485
H 1.612 -0.080 -0.543
H -0.926 -0.592 -3.150
H 0.735 -0.045 -3.500
H 0.595 1.582 -1.959
H -1.831 -0.949 -0.821
H -3.122 1.386 -0.196
H -2.404 1.370 -1.677

Rotational constants (GHz): 0.592, 0.292, 0.249

CO[C@@H]1SC[C@H](OC(F)(F)F)[C@@H]2OCN[C@]12NN, C8H14F3N3O3S:

32
CO[C@@H]1SC[C@H](OC(F)(F)F)[C@@H]2OCN[C@]12NN
C 2.274 -2.318 -2.006
O 1.260 -2.069 -1.045
C 0.835 -0.745 -1.029
S 2.116 0.312 -0.259
C 1.225 1.853 -0.541
C -0.078 1.884 0.233
O 0.210 1.733 1.637
C 0.097 2.845 2.371
F -1.138 3.349 2.372
F 0.430 2.553 3.615
F 0.906 3.825 1.936
C -1.067 0.786 -0.184
O -2.061 0.632 0.805
C -1.687 -0.494 1.634
N -0.509 -1.109 1.056
C -0.517 -0.648 -0.328
N -1.502 -1.372 -1.138
N -1.577 -2.778 -0.896
H 2.451 -3.389 -1.999
H 1.943 -2.007 -3.000
H 3.196 -1.793 -1.755
H 0.683 -0.376 -2.051
H 1.025 1.973 -1.608
H 1.873 2.666 -0.222
H -0.579 2.841 0.085
H -1.547 1.106 -1.112
H -2.535 -1.177 1.619
H -1.489 -0.161 2.650
H 0.330 -0.765 1.509
H -2.420 -1.003 -0.927
H -1.274 -2.949 0.061
H -0.876 -3.206 -1.483

Rotational constants (GHz): 0.684, 0.285, 0.231

CO[C@@H]1SC[C@@H]2[C@@H]1[C@@H](C(C)(C)C)[C@@H]2[C@H](C)/C(=N/O)C1(F)CCC1, C18H30FNO2S:

53
CO[C@@H]1SC[C@@H]2[C@@H]1[C@@H](C(C)(C)C)[C@@H]2[C@H](C)/C(=N/O)C1(F)CCC1
C 0.933 -2.708 -4.379
O 0.859 -1.817 -3.285
C -0.374 -1.857 -2.635
S -1.779 -1.176 -3.679
C -1.886 0.472 -2.829
C -0.605 0.493 -2.031
C -0.441 -0.902 -1.470
C 0.470 -0.324 -0.332
C 2.002 -0.334 -0.394
C 2.593 0.337 -1.634
C 2.478 -1.785 -0.331
C 2.509 0.407 0.847
C -0.242 1.048 -0.619
C -1.441 1.381 0.269
C -2.053 2.713 -0.156
C -1.025 1.390 1.728
N -0.398 2.439 2.106
O -0.002 2.398 3.457
C -1.346 0.221 2.628
F -2.014 -0.746 1.867
C -0.257 -0.503 3.446
C -1.256 -0.601 4.626
C -2.155 0.443 3.921
H 0.726 -3.733 -4.059
H 1.944 -2.648 -4.770
H 0.220 -2.425 -5.157
H -0.647 -2.890 -2.402
H -1.973 1.240 -3.593
H -2.774 0.471 -2.198
H 0.228 0.701 -2.704
H -1.377 -1.153 -0.963
H 0.198 -0.760 0.631
H 2.295 1.384 -1.705
H 3.683 0.314 -1.566
H 2.299 -0.179 -2.545
H 3.567 -1.827 -0.281
H 2.155 -2.336 -1.214
H 2.081 -2.283 0.557
H 3.600 0.416 0.862
H 2.160 1.441 0.864
H 2.162 -0.079 1.760
H 0.425 1.911 -0.628
H -2.191 0.599 0.156
H -1.332 3.519 -0.034
H -2.352 2.670 -1.203
H -2.932 2.951 0.443
H 0.435 3.247 3.556
H 0.076 -1.434 2.993
H 0.590 0.138 3.660
H -1.727 -1.579 4.690
H -0.873 -0.323 5.603
H -2.022 1.446 4.313
H -3.212 0.213 3.815

Rotational constants (GHz): 0.390, 0.161, 0.146

CO[C@@H]1SC[C@@H]2[C@@H]1[C@H](C(C)(C)C)[C@H]2[C@H](C)/C(=N\O)C1(F)CCC1, C18H30FNO2S:

53
CO[C@@H]1SC[C@@H]2[C@@H]1[C@H](C(C)(C)C)[C@H]2[C@H](C)/C(=N\O)C1(F)CCC1
C 3.975 -3.015 -0.544
O 2.738 -2.407 -0.233
C 1.895 -2.297 -1.338
S 2.492 -1.082 -2.639
C 1.383 0.322 -2.127
C 0.898 -0.165 -0.787
C 0.603 -1.641 -0.940
C -0.192 -1.552 0.384
C -1.313 -2.552 0.673
C -1.746 -2.422 2.133
C -2.521 -2.341 -0.236
C -0.751 -3.957 0.450
C -0.437 -0.047 -0.015
C -0.582 1.038 1.061
C -2.045 1.385 1.332
C 0.217 2.253 0.658
N 1.394 2.532 1.076
O 1.873 1.590 2.000
C -0.343 3.247 -0.320
F -0.972 2.521 -1.342
C 0.550 4.321 -0.950
C -0.638 5.309 -0.867
C -1.301 4.358 0.156
H 4.531 -3.098 0.385
H 3.822 -4.013 -0.966
H 4.537 -2.407 -1.256
H 1.803 -3.261 -1.847
H 1.979 1.231 -2.101
H 0.580 0.421 -2.855
H 1.707 -0.069 -0.058
H -0.104 -1.760 -1.767
H 0.523 -1.565 1.212
H -2.101 -1.416 2.357
H -0.913 -2.641 2.802
H -2.555 -3.119 2.358
H -2.999 -1.380 -0.047
H -3.261 -3.123 -0.059
H -2.243 -2.380 -1.290
H -0.506 -4.117 -0.601
H 0.158 -4.107 1.035
H -1.480 -4.713 0.746
H -1.262 0.016 -0.727
H -0.132 0.664 1.979
H -2.537 1.738 0.427
H -2.580 0.503 1.679
H -2.136 2.154 2.100
H 2.741 1.944 2.208
H 0.944 4.065 -1.930
H 1.362 4.585 -0.279
H -1.198 5.355 -1.797
H -0.416 6.317 -0.529
H -1.080 4.639 1.184
H -2.361 4.140 0.050

Rotational constants (GHz): 0.325, 0.178, 0.143

CO[C@@H]1SCC[C@@H]1S[C@@H](c1csnn1)N(C)c1nnc(C(C)C)s1, C14H21N5OS4:

45
CO[C@@H]1SCC[C@@H]1S[C@@H](c1csnn1)N(C)c1nnc(C(C)C)s1
C -1.964 -2.273 1.961
O -1.082 -1.354 2.580
C 0.234 -1.479 2.126
S 1.054 -3.039 2.622
C 1.913 -2.298 4.054
C 1.375 -0.879 4.193
C 1.097 -0.399 2.771
S 0.364 1.251 2.836
C -0.127 1.446 1.103
C -0.693 2.828 0.929
C -0.224 4.006 1.452
S -1.196 5.252 0.872
N -2.165 4.205 -0.020
N -1.780 2.986 0.112
N 0.956 1.147 0.178
C 2.153 1.974 0.235
C 0.639 0.655 -1.065
N 1.464 0.718 -2.073
N 0.976 0.073 -3.184
C -0.196 -0.442 -3.016
C -0.980 -1.159 -4.075
C -0.112 -1.431 -5.296
C -2.226 -0.355 -4.451
S -0.848 -0.175 -1.419
H -1.942 -2.156 0.874
H -2.959 -2.048 2.331
H -1.698 -3.300 2.219
H 0.266 -1.442 1.033
H 1.724 -2.898 4.939
H 2.981 -2.297 3.847
H 0.440 -0.880 4.752
H 2.088 -0.233 4.704
H 2.029 -0.346 2.206
H -0.931 0.735 0.913
H 0.603 4.147 2.125
H 2.974 1.433 -0.225
H 2.021 2.916 -0.303
H 2.375 2.173 1.281
H -1.304 -2.115 -3.652
H 0.228 -0.496 -5.738
H -0.690 -1.980 -6.039
H 0.769 -2.013 -5.034
H -1.935 0.609 -4.870
H -2.808 -0.894 -5.198
H -2.864 -0.170 -3.588

Rotational constants (GHz): 0.185, 0.154, 0.101

CO[C@@H]1SCC[C@@H]2NCNC[C@@H]21, C8H16N2OS:

28
CO[C@@H]1SCC[C@@H]2NCNC[C@@H]21
C 0.867 -2.440 2.710
O 0.997 -1.842 1.433
C 0.181 -0.722 1.260
S -1.572 -1.235 1.094
C -2.220 0.442 0.905
C -1.626 1.146 -0.303
C -0.119 1.357 -0.176
N 0.379 2.088 -1.347
C 0.523 1.241 -2.515
N 1.380 0.092 -2.246
C 0.780 -0.759 -1.219
C 0.683 0.063 0.061
H 1.590 -3.249 2.751
H 1.088 -1.714 3.498
H -0.137 -2.837 2.864
H 0.228 -0.080 2.151
H -3.299 0.334 0.804
H -2.027 1.003 1.822
H -1.862 0.566 -1.196
H -2.084 2.130 -0.423
H 0.038 2.012 0.688
H 1.296 2.458 -1.125
H -0.482 0.938 -2.835
H 0.967 1.830 -3.315
H 1.519 -0.438 -3.096
H -0.214 -1.127 -1.505
H 1.419 -1.623 -1.047
H 1.706 0.365 0.309

Rotational constants (GHz): 1.295, 0.661, 0.510